Conformers of Cc1cccc(CCO)c1O (calculated, gas phase, atoms numbered as in the SMILES, hydrogens last, machine-learned potential, ±0.1 kcal/mol)

conformer	shape	ΔE (kcal/mol)
1	C5-C6-C7-C8 -105°; C6-C7-C8-O9 -73°; C7-C8-O9-H22 159°; C6-C10-O11-H23 -30°; hydrogen bond O11-H···O9 1.80 Å	0.00
2	C5-C6-C7-C8 -113°; C6-C7-C8-O9 -77°; C7-C8-O9-H22 -83°; C6-C10-O11-H23 -27°; hydrogen bond O11-H···O9 1.78 Å	1.17
3	C5-C6-C7-C8 -98°; C6-C7-C8-O9 62°; C7-C8-O9-H22 -58°; C6-C10-O11-H23 179°	2.27
4	C5-C6-C7-C8 -98°; C6-C7-C8-O9 -76°; C7-C8-O9-H22 23°; C6-C10-O11-H23 179°	3.09
5	C5-C6-C7-C8 -99°; C6-C7-C8-O9 180°; C7-C8-O9-H22 65°; C6-C10-O11-H23 178°	3.39